**Enthalpies of isomers, computed (gas phase, 298.15 K)**

**C14H21NO2 (±3 kJ/mol)**

isomer	ΔH relative to the lowest isomer listed (kJ/mol)
CC(=O)Nc1ccccc1C(C)(C)CCCO	0.0
CN(C)c1cccc(C(=O)OCC(C)(C)C)c1	17.1
COc1ccc(CN(C=O)CC(C)(C)C)cc1	47.2
C[C@H]1CO[C@H](CCO)[C@H]1[C@H](C)c1ccccn1	72.9
NC(=O)[C@]1(/C=C/[C@H]2CC[C@@H]3CCC[C@H]3C2)CO1	106.3

**C11H14O2 (±1 kJ/mol)**

isomer	ΔH relative to the lowest isomer listed (kJ/mol)
COc1ccc([C@H]2C[C@H]2OC)cc1	0.0
COc1ccc([C@H]2C[C@@H]2OC)cc1	0.9

**C13H13N5O2 (±1.3 kJ/mol)**

isomer	ΔH relative to the lowest isomer listed (kJ/mol)
CNc1cnnc(/C=C(\O)c2ccc(C(N)=O)cc2)n1	0.0
CNc1cnnc(/C=C(/O)c2ccc(C(N)=O)cc2)n1	53.1

**C13H15N (±1 kJ/mol)**

isomer	ΔH relative to the lowest isomer listed (kJ/mol)
N#C[C@H]1CCC[C@H](c2ccccc2)C1	0.0
N#C[C@H]1CCC[C@@H](c2ccccc2)C1	0.8